Computed tautomers (isolated molecules, 298.15 K, machine-learned potential, ±0.5 kcal/mol):

tautomer A,tautomer B,ΔH (A to B) (kcal/mol),ΔG (A to B) (kcal/mol)
CC(O)=C(Br)CCB(O)O,CC(=O)C(Br)CCB(O)O,-9.2,-9.1
C=C(O)C(Br)CCB(O)O,CC(=O)C(Br)CCB(O)O,-11.3,-11.5